**Bond strengths, computed (gas phase, 298.15 K, ±2 kJ/mol)**

COCNc1cccc(CO)c1:

bond	radicals formed	bond dissociation enthalpy (kJ/mol)
C-H	COCNc1[c]c(CO)ccc1 + hydrogen atom, [H]	476.1
C-H	COCNc1cc[c]c(CO)c1 + hydrogen atom, [H]	475.5
C-H	COCNc1[c]ccc(CO)c1 + hydrogen atom, [H]	475.2
C-H	COCNc1c[c]cc(CO)c1 + hydrogen atom, [H]	470.2
O-H	COCNc1cccc(C[O])c1 + hydrogen atom, [H]	438.2
C-N	COC[NH] + OCc1c[c]ccc1	426.2
C-C	COCNc1c[c]ccc1 + [CH2]O	414.9
C-H	[CH2]OCNc1cccc(CO)c1 + hydrogen atom, [H]	404.4
C-H	CO[CH]Nc1cccc(CO)c1 + hydrogen atom, [H]	391.1
N-H	COC[N]c1cccc(CO)c1 + hydrogen atom, [H]	378.1
C-H	COCNc1cccc([CH]O)c1 + hydrogen atom, [H]	358.7
C-O	methyl radical, [CH3] + [O]CNc1cccc(CO)c1	354.1
C-O	[CH2]c1cccc(NCOC)c1 + hydroxyl radical, [OH]	341.5
C-O	methoxy radical, C[O] + [CH2]Nc1cccc(CO)c1	338.6
C-N	[CH2]OC + [NH]c1cccc(CO)c1	310.5

CS(=O)(=O)c1cc(-c2ccc(F)cc2)[nH]n1:

bond	radicals formed	bond dissociation enthalpy (kJ/mol)
C-C	CS(=O)(=O)c1c[c][nH]n1 + Fc1cc[c]cc1	530.9
C-F	CS(=O)(=O)c1cc(-c2cc[c]cc2)[nH]n1 + fluorine atom, [F]	529.2
C-H	CS(=O)(=O)c1[c]c(-c2ccc(F)cc2)[nH]n1 + hydrogen atom, [H]	513.4
C-H	CS(=O)(=O)c1cc(-c2c[c]c(F)cc2)[nH]n1 + hydrogen atom, [H]	484.0
C-H	CS(=O)(=O)c1cc(-c2[c]cc(F)cc2)[nH]n1 + hydrogen atom, [H]	470.1
C-H	[CH2]S(=O)(=O)c1cc(-c2ccc(F)cc2)[nH]n1 + hydrogen atom, [H]	438.7
N-H	CS(=O)(=O)C1=N[N]C(c2ccc(F)cc2)=C1 + hydrogen atom, [H]	420.5
C-S	C[S](=O)=O + Fc1ccc(-c2c[c]n[nH]2)cc1	355.6
C-S	methyl radical, [CH3] + O=[S](=O)c1cc(-c2ccc(F)cc2)[nH]n1	306.4

O=C(O)c1ccc(Cc2ccccc2)nc1:

bond	radicals formed	bond dissociation enthalpy (kJ/mol)
C-H	O=C(O)c1[c]cc(Cc2ccccc2)nc1 + hydrogen atom, [H]	475.0
C-H	O=C(O)c1c[c]c(Cc2ccccc2)nc1 + hydrogen atom, [H]	474.1
C-H	O=C(O)c1ccc(Cc2cc[c]cc2)nc1 + hydrogen atom, [H]	472.4
C-H	O=C(O)c1ccc(Cc2c[c]ccc2)nc1 + hydrogen atom, [H]	470.9
C-H	O=C(O)c1ccc(Cc2[c]cccc2)nc1 + hydrogen atom, [H]	470.7
O-H	[O]C(=O)c1ccc(Cc2ccccc2)nc1 + hydrogen atom, [H]	461.2
C-O	O=[C]c1ccc(Cc2ccccc2)nc1 + hydroxyl radical, [OH]	459.5
C-H	O=C(O)c1[c]nc(Cc2ccccc2)cc1 + hydrogen atom, [H]	452.8
C-C	O=[C]O + [c]1ccc(Cc2ccccc2)nc1	449.3
C-C	[CH2]c1ccc(C(=O)O)cn1 + phenyl radical, [c]1ccccc1	382.6
C-C	O=C(O)c1cc[c]nc1 + benzyl radical, [CH2]c1ccccc1	368.3
C-H	O=C(O)c1ccc([CH]c2ccccc2)nc1 + hydrogen atom, [H]	340.0

O=COCCCc1ccccc1:

bond	radicals formed	bond dissociation enthalpy (kJ/mol)
C-H	O=COCCCc1cc[c]cc1 + hydrogen atom, [H]	472.6
C-H	O=COCCCc1c[c]ccc1 + hydrogen atom, [H]	471.3
C-H	O=COCCCc1[c]cccc1 + hydrogen atom, [H]	470.2
C-C	[CH2]CCOC=O + phenyl radical, [c]1ccccc1	433.0
C-H	O=COC[CH]Cc1ccccc1 + hydrogen atom, [H]	419.1
C-O	formyl radical, [CH]=O + [O]CCCc1ccccc1	418.5
C-H	O=[C]OCCCc1ccccc1 + hydrogen atom, [H]	412.9
C-H	O=CO[CH]CCc1ccccc1 + hydrogen atom, [H]	412.2
C-O	[O]C=O + [CH2]CCc1ccccc1	388.1
C-C	[CH2]OC=O + [CH2]Cc1ccccc1	379.9
C-H	O=COCC[CH]c1ccccc1 + hydrogen atom, [H]	367.0
C-C	[CH2]COC=O + benzyl radical, [CH2]c1ccccc1	330.3